Relaxed molecules, computed positions (pm). Atoms in the order of the SMILES, hydrogens last

C1: at (-329.5, -32.3, 30.1)
C2: at (-260.7, -34.7, -83.7)
C3: at (-129.5, 34.8, -106.8)
O4: at (-42.6, -65.8, -160.0)
C5: at (75.7, -19.3, -208.3)
C6: at (172.1, -103.5, -244.7)
C7: at (157.4, -251.7, -232.4)
C8: at (190.6, -305.4, -95.4)
O9: at (211.4, -241.5, 4.3)
O10: at (192.5, -440.6, -96.2)
C11: at (-71.4, 100.6, 15.7)
C12: at (-106.6, 231.4, 47.5)
C13: at (-59.0, 292.3, 162.9)
C14: at (26.8, 223.2, 248.5)
N15: at (71.3, 281.8, 367.3)
C16: at (63.2, 92.4, 215.9)
C17: at (14.5, 31.7, 101.0)
H18: at (-293.4, 21.2, 116.9)
H19: at (-423.9, -84.2, 38.4)
H20: at (-298.1, -89.3, -169.5)
H21: at (-144.1, 111.3, -184.3)
H22: at (85.8, 88.3, -215.1)
H23: at (264.3, -61.9, -282.2)
H24: at (54.2, -281.8, -251.9)
H25: at (219.3, -304.6, -304.7)
H26: at (211.5, -467.7, -5.6)
H27: at (-172.7, 286.6, -18.2)
H28: at (-87.9, 393.9, 186.6)
H29: at (74.4, 382.3, 365.0)
H30: at (157.7, 243.5, 401.9)
H31: at (130.6, 37.9, 280.7)
H32: at (46.0, -68.8, 76.5)

Bonds of each atom but hydrogen, with their lengths:
C1: C2 133.0, H18 108.2, H19 108.0
C2: C1 133.0, C3 150.3, H20 108.4
C3: C2 150.3, O4 143.2, C11 150.7, H21 109.9
O4: C3 143.2, C5 136.0
C5: O4 136.0, C6 133.1, H22 108.3
C6: C5 133.1, C7 149.4, H23 107.9
C7: C6 149.4, C8 150.8, H24 109.3, H25 108.9
C8: C7 150.8, O9 120.2, O10 135.2
O9: C8 120.2
O10: C8 135.2, H26 96.5
C11: C3 150.7, C12 139.1, C17 139.3
C12: C11 139.1, C13 138.9, H27 108.3
C13: C12 138.9, C14 139.5, H28 108.3
C14: C13 139.5, N15 139.7, C16 139.6
N15: C14 139.7, H29 100.6, H30 100.6
C16: C14 139.6, C17 138.8, H31 108.2
C17: C11 139.3, C16 138.8, H32 108.1

Double bonds: C1=C2, C5=C6, C8=O9
Aromatic bonds: C11:C12, C11:C17, C12:C13, C13:C14, C14:C16, C16:C17

SMILES: C=C[C@H](O/C=C\CC(=O)O)c1ccc(N)cc1

N1: at (-215.5, 377.8, -206.5)
C2: at (-165.6, 256.6, -158.6)
C3: at (-180.6, 221.2, -24.5)
C4: at (-125.0, 103.7, 24.1)
C5: at (-53.2, 17.1, -58.8)
C6: at (3.1, -108.6, -7.6)
C7: at (26.9, -220.4, -77.7)
C8: at (92.0, -327.6, 5.2)
C9: at (70.9, -276.4, 148.7)
C10: at (52.5, -124.2, 135.1)
C11: at (182.4, -50.0, 152.2)
C12: at (187.8, 85.1, 207.1)
O13: at (225.8, -27.9, 286.7)
C14: at (-37.9, 54.4, -192.8)
C15: at (-92.9, 171.5, -242.2)
H16: at (-233.8, 378.8, -305.5)
H17: at (-293.6, 414.0, -154.5)
H18: at (-236.1, 286.1, 42.0)
H19: at (-139.5, 78.5, 128.3)
H20: at (3.8, -232.7, -182.7)
H21: at (47.7, -425.9, -10.6)
H22: at (198.1, -336.6, -19.8)
H23: at (-20.7, -319.6, 189.0)
H24: at (152.4, -301.8, 216.4)
H25: at (-17.4, -85.7, 209.5)
H26: at (262.4, -80.6, 85.1)
H27: at (95.5, 133.0, 237.2)
H28: at (269.0, 151.2, 180.1)
H29: at (19.7, -8.9, -259.0)
H30: at (-78.1, 198.5, -346.0)

Bonds of each atom but hydrogen, with their lengths:
N1: C2 139.5, H16 100.7, H17 100.6
C2: N1 139.5, C3 139.5, C15 139.7
C3: C2 139.5, C4 138.8, H18 108.2
C4: C3 138.8, C5 139.7, H19 108.2
C5: C4 139.7, C6 146.9, C14 139.9
C6: C5 146.9, C7 134.1, C10 151.8
C7: C6 134.1, C8 150.3, H20 108.2
C8: C7 150.3, C9 153.8, H21 109.0, H22 109.4
C9: C8 153.8, C10 153.9, H23 109.0, H24 109.0
C10: C6 151.8, C9 153.9, C11 150.6, H25 109.1
C11: C10 150.6, C12 145.9, O13 143.0, H26 108.8
C12: C11 145.9, O13 143.3, H27 108.3, H28 108.1
O13: C11 143.0, C12 143.3
C14: C5 139.9, C15 138.5, H29 108.2
C15: C2 139.7, C14 138.5, H30 108.3

Double bond: C6=C7
Aromatic bonds: C2:C3, C2:C15, C3:C4, C4:C5, C5:C14, C14:C15

SMILES: Nc1ccc(C2=CCC[C@H]2[C@H]2CO2)cc1